# Calculated effects of one substituent (gas phase, 298.15 K, ±1.9 kJ/mol)

## Bond dissociation enthalpy

substituent,molecule,product,bond dissociation enthalpy (kJ/mol)
amino,CCCCCCCN,[CH2]CCCCC + [CH2]N,342
cyano,CCCCCCCC#N,[CH2]CCCCC + [CH2]C#N,348
vinyl,C=CCCCCCCC,[CH2]C=C + [CH2]CCCCC,309
formyl,CCCCCCCC=O,[CH2]CCCCC + [CH2]C=O,346
ethynyl,C#CCCCCCCC,C#C[CH2] + [CH2]CCCCC,326
acetamido,CCCCCCCNC(C)=O,[CH2]CCCCC + [CH2]NC(C)=O,348
methyl,CCCCCCCC,[CH2]C + [CH2]CCCCC,367
dimethylamino,CCCCCCCN(C)C,[CH2]CCCCC + [CH2]N(C)C,335
benzyl,CCCCCCCCc1ccccc1,[CH2]CCCCC + [CH2]Cc1ccccc1,373
ethyl,CCCCCCCCC,[CH2]CC + [CH2]CCCCC,369
tert-butyl,CCCCCCCC(C)(C)C,[CH2]CCCCC + [CH2]C(C)(C)C,369
chloro,CCCCCCCCl,[CH2]CCCCC + [CH2]Cl,371
trifluoromethyl,CCCCCCCC(F)(F)F,[CH2]CCCCC + [CH2]C(F)(F)F,387
acetyl,CCCCCCCC(C)=O,[CH2]CCCCC + [CH2]C(C)=O,349
cyclopropyl,CCCCCCCC1CC1,[CH2]CCCCC + [CH2]C1CC1,358
carboxy,CCCCCCCC(=O)O,[CH2]CCCCC + [CH2]C(=O)O,358
mercapto,CCCCCCCS,[CH2]CCCCC + [CH2]S,347
isopropyl,CCCCCCCC(C)C,[CH2]CCCCC + [CH2]C(C)C,371
H,CCCCCCC,[CH3] + [CH2]CCCCC,374
hydroxy,CCCCCCCO,[CH2]CCCCC + [CH2]O,360
carbamoyl,CCCCCCCC(N)=O,[CH2]CCCCC + [CH2]C(N)=O,358
fluoro,CCCCCCCF,[CH2]CCCCC + [CH2]F,383
acetoxy,CCCCCCCOC(C)=O,[CH2]CCCCC + [CH2]OC(C)=O,372
nitro,CCCCCCC[N+](=O)[O-],[CH2]CCCCC + [CH2][N+](=O)[O-],380
methoxy,CCCCCCCOC,[CH2]CCCCC + [CH2]OC,359
methylsulfonyl,CCCCCCCS(C)(=O)=O,[CH2]CCCCC + [CH2]S(C)(=O)=O,388
hydroxymethyl,CCCCCCCCO,[CH2]CCCCC + [CH2]CO,370
methylthio,CCCCCCCSC,[CH2]CCCCC + [CH2]SC,338
phenyl,CCCCCCCc1ccccc1,[CH2]CCCCC + [CH2]c1ccccc1,323
methoxycarbonyl,CCCCCCCC(=O)OC,[CH2]CCCCC + [CH2]C(=O)OC,360
aminomethyl,CCCCCCCCN,[CH2]CCCCC + [CH2]CN,370
bromo,CCCCCCCBr,[CH2]CCCCC + [CH2]Br,376

substituent,molecule,product,bond dissociation enthalpy (kJ/mol)
methyl,CCOC(=S)CC(N)=O,CCOC(=S)[CH]C(N)=O + [H],370
4-methoxyphenyl,COc1ccc(COC(=S)CC(N)=O)cc1,COc1ccc(COC(=S)[CH]C(N)=O)cc1 + [H],368
2-furyl,NC(=O)CC(=S)OCc1ccco1,NC(=O)[CH]C(=S)OCc1ccco1 + [H],368
aminomethyl,NCCOC(=S)CC(N)=O,NCCOC(=S)[CH]C(N)=O + [H],379
H,COC(=S)CC(N)=O,COC(=S)[CH]C(N)=O + [H],369
carbamoyl,NC(=O)COC(=S)CC(N)=O,NC(=O)[CH]C(=S)OCC(N)=O + [H],379
tert-butyl,CC(C)(C)COC(=S)CC(N)=O,CC(C)(C)COC(=S)[CH]C(N)=O + [H],370
propynyl,CC#CCOC(=S)CC(N)=O,CC#CCOC(=S)[CH]C(N)=O + [H],365

## Proton affinity

substituent,molecule,product,proton affinity (kJ/mol)
dimethylamino,CN(C)CC(=N)[SiH3],CN(C)CC(=[NH2+])[SiH3],957
acetamido,CC(=O)NCC(=N)[SiH3],CC(=O)NCC(=[NH2+])[SiH3],949
methoxy,COCC(=N)[SiH3],COCC(=[NH2+])[SiH3],948
4-nitrophenyl,N=C([SiH3])Cc1ccc([N+](=O)[O-])cc1,[NH2+]=C([SiH3])Cc1ccc([N+](=O)[O-])cc1,912
methoxymethyl,COCCC(=N)[SiH3],COCCC(=[NH2+])[SiH3],959
dimethylphosphino,CP(C)CC(=N)[SiH3],CP(C)CC(=[NH2+])[SiH3],950
H,CC(=N)[SiH3],CC(=[NH2+])[SiH3],929